Relaxed molecules, computed positions (Å). Atoms in the order of the SMILES, hydrogens last

C=C[C@H](OC/C=C/P(C)C)P(C)C

atom x y z
C1 -1.656 -1.909 2.231
C2 -1.500 -0.757 2.883
C3 -0.849 0.462 2.299
O4 -0.668 0.374 0.900
C5 -1.839 0.674 0.173
C6 -1.606 0.471 -1.286
C7 -0.467 0.026 -1.823
P8 -0.273 -0.179 -3.613
C9 1.292 0.760 -3.840
C10 0.432 -1.878 -3.635
P11 0.784 0.757 3.152
C12 1.333 2.224 2.196
C13 1.780 -0.541 2.321
H14 -2.113 -2.760 2.713
H15 -1.332 -2.016 1.205
H16 -1.820 -0.665 3.914
H17 -1.460 1.344 2.539
H18 -2.671 0.041 0.504
H19 -2.135 1.716 0.358
H20 -2.445 0.713 -1.931
H21 0.365 -0.212 -1.165
H22 1.099 1.825 -3.720
H23 1.667 0.595 -4.850
H24 2.057 0.454 -3.125
H25 -0.345 -2.597 -3.383
H26 1.258 -1.982 -2.930
H27 0.792 -2.104 -4.638
H28 1.237 2.057 1.123
H29 0.740 3.091 2.483
H30 2.374 2.434 2.439
H31 1.718 -0.463 1.237
H32 2.817 -0.433 2.635
H33 1.431 -1.524 2.633

Double bonds: C1=C2, C6=C7

CS(=O)(=O)/C=[O+]\[O-]

atom x y z
C1 -1.172 0.701 0.246
S2 0.114 0.241 -0.857
O3 -0.459 -0.362 -2.020
O4 1.059 1.301 -0.967
C5 0.924 -1.129 -0.060
O6 1.421 -1.105 1.114
O7 1.276 -0.006 1.857
H8 -0.729 0.983 1.195
H9 -1.864 -0.131 0.341
H10 -1.659 1.549 -0.233
H11 1.087 -2.043 -0.614

Double bonds: S2=O3, S2=O4, C5=O6

O=Cc1ccc(-c2ccc(C(F)(F)F)cc2)s1

atom x y z
O1 -2.327 -4.523 2.499
C2 -1.131 -4.439 2.326
C3 -0.471 -3.303 1.694
C4 0.877 -3.156 1.469
C5 1.189 -1.931 0.842
C6 0.072 -1.164 0.596
C7 0.022 0.151 -0.051
C8 1.117 1.017 0.039
C9 1.092 2.253 -0.585
C10 -0.036 2.644 -1.301
C11 -0.033 3.965 -2.010
F12 -1.267 4.393 -2.283
F13 0.625 3.896 -3.176
F14 0.571 4.914 -1.285
C15 -1.135 1.800 -1.392
C16 -1.104 0.560 -0.770
S17 -1.360 -1.943 1.143
H18 -0.446 -5.242 2.646
H19 1.603 -3.908 1.741
H20 2.186 -1.632 0.553
H21 1.982 0.727 0.619
H22 1.938 2.919 -0.504
H23 -2.008 2.106 -1.947
H24 -1.956 -0.102 -0.858

Double bond: O1=C2
Aromatic bonds: C3:C4, C3:S17, C4:C5, C5:C6, C6:S17, C7:C8, C7:C16, C8:C9, C9:C10, C10:C15, C15:C16